**Computed conformers (isolated molecules, atoms numbered as in the SMILES, hydrogens last, from a machine-learned potential, ±0.4 kJ/mol)**

C=C(C)CSSCCC(=O)O

conformer	shape	ΔE (kJ/mol)
1	C1-C2-C4-S5 -112°; C2-C4-S5-S6 65°; C4-S5-S6-C7 -90°; S5-S6-C7-C8 -65°; S6-C7-C8-C9 178°	0.00
2	C1-C2-C4-S5 110°; C2-C4-S5-S6 -65°; C4-S5-S6-C7 -84°; S5-S6-C7-C8 -67°; S6-C7-C8-C9 178°	4.06
3	C1-C2-C4-S5 108°; C2-C4-S5-S6 -69°; C4-S5-S6-C7 93°; S5-S6-C7-C8 73°; S6-C7-C8-C9 -81°	4.23
4	C1-C2-C4-S5 112°; C2-C4-S5-S6 -69°; C4-S5-S6-C7 -86°; S5-S6-C7-C8 148°; S6-C7-C8-C9 -73°	4.27
5	C1-C2-C4-S5 110°; C2-C4-S5-S6 -68°; C4-S5-S6-C7 -86°; S5-S6-C7-C8 -65°; S6-C7-C8-C9 -60°	8.26

C=C(C)CSSCCF

conformer	shape	ΔE (kJ/mol)
1	C1-C2-C4-S5 -111°; C2-C4-S5-S6 66°; C4-S5-S6-C7 -91°; S5-S6-C7-C8 -70°; S6-C7-C8-F9 178°	0.00
2	C1-C2-C4-S5 110°; C2-C4-S5-S6 -60°; C4-S5-S6-C7 -88°; S5-S6-C7-C8 99°; S6-C7-C8-F9 -68°	5.42
3	C1-C2-C4-S5 108°; C2-C4-S5-S6 -67°; C4-S5-S6-C7 93°; S5-S6-C7-C8 173°; S6-C7-C8-F9 67°	7.87
4	C1-C2-C4-S5 -101°; C2-C4-S5-S6 -164°; C4-S5-S6-C7 87°; S5-S6-C7-C8 73°; S6-C7-C8-F9 -178°	7.96
5	C1-C2-C4-S5 104°; C2-C4-S5-S6 169°; C4-S5-S6-C7 86°; S5-S6-C7-C8 74°; S6-C7-C8-F9 -178°	7.97

C=C(C)CSSCO

conformer	shape	ΔE (kJ/mol)
1	C1-C2-C4-S5 116°; C2-C4-S5-S6 -76°; C4-S5-S6-C7 92°; S5-S6-C7-O8 -95°; S6-C7-O8-H18 54°	0.00
2	C1-C2-C4-S5 -115°; C2-C4-S5-S6 70°; C4-S5-S6-C7 -100°; S5-S6-C7-O8 62°; S6-C7-O8-H18 34°	2.48
3	C1-C2-C4-S5 111°; C2-C4-S5-S6 -65°; C4-S5-S6-C7 92°; S5-S6-C7-O8 61°; S6-C7-O8-H18 -58°	3.59
4	C1-C2-C4-S5 110°; C2-C4-S5-S6 -65°; C4-S5-S6-C7 -86°; S5-S6-C7-O8 -60°; S6-C7-O8-H18 57°	6.64
5	C1-C2-C4-S5 -76°; C2-C4-S5-S6 -61°; C4-S5-S6-C7 98°; S5-S6-C7-O8 -78°; S6-C7-O8-H18 64°	7.89

C=C(C)CSSCP(C)C

conformer	shape	ΔE (kJ/mol)
1	C1-C2-C4-S5 111°; C2-C4-S5-S6 -66°; C4-S5-S6-C7 90°; S5-S6-C7-P8 -176°; S6-C7-P8-C9 -49°	0.00
2	C1-C2-C4-S5 120°; C2-C4-S5-S6 -52°; C4-S5-S6-C7 -88°; S5-S6-C7-P8 76°; S6-C7-P8-C9 72°	0.40
3	C1-C2-C4-S5 111°; C2-C4-S5-S6 -67°; C4-S5-S6-C7 91°; S5-S6-C7-P8 -175°; S6-C7-P8-C9 178°	2.85
4	C1-C2-C4-S5 -113°; C2-C4-S5-S6 65°; C4-S5-S6-C7 -89°; S5-S6-C7-P8 -165°; S6-C7-P8-C9 -179°	4.04
5	C1-C2-C4-S5 -109°; C2-C4-S5-S6 64°; C4-S5-S6-C7 82°; S5-S6-C7-P8 -176°; S6-C7-P8-C9 -49°	4.52